Geometry (calculated, isolated molecules, Å, at the energy minimum):

36
C12H22N2
H 3.086 0.055 1.976
C -0.046 -1.009 -0.055
C -2.240 0.839 1.196
H 1.095 -2.168 -1.477
H -0.089 -2.041 1.859
H 0.852 1.451 -2.084
H 1.529 -0.144 2.780
C -0.850 0.592 1.770
H -2.902 1.329 1.909
N 1.484 0.666 0.803
H 2.328 -2.340 2.104
H -0.794 -1.699 -2.823
C -1.984 1.686 -0.061
H 1.593 1.626 1.106
C -0.480 1.554 -0.376
H -0.616 2.384 -2.325
H -0.510 1.484 2.308
C 0.710 -1.149 -1.384
N -0.926 0.336 -2.475
H 1.583 -0.498 -1.356
C -0.225 1.467 -1.878
C 0.063 0.422 0.533
H 2.610 -1.785 0.458
C 2.046 -0.228 1.813
H -1.101 -1.236 -0.225
C 1.961 -1.666 1.328
H 0.028 2.462 -0.027
C -0.116 -0.865 -2.629
C 0.523 -2.016 0.955
H -2.706 -0.109 0.925
H -2.243 2.732 0.108
H -0.818 -0.239 2.471
H -2.573 1.328 -0.903
H 0.572 -0.798 -3.484
H -1.321 0.597 -3.365
H 0.477 -3.018 0.523

Structure: C1CN[C@@]23CCC[C@@H]2CNCC[C@H]3C1

32
C16H15N
C 0.018 0.378 0.695
C 0.246 1.192 3.608
C 0.063 2.997 5.193
H 0.604 -5.211 -4.049
H 0.589 0.981 5.712
C -0.100 0.036 -0.699
H 0.381 -2.002 -0.497
H -0.620 4.077 2.062
C -0.013 -1.555 -2.577
C -0.097 2.055 2.557
H 0.252 -4.802 -5.818
H 0.471 -3.582 -2.345
C 0.084 -3.201 -4.442
C -0.301 -2.168 -5.461
C -0.355 3.397 2.861
C 0.145 3.474 6.542
H -0.373 0.832 -1.385
H -1.269 -1.727 -5.221
H -0.287 -0.758 -3.260
C 0.324 1.653 4.909
C -0.196 1.622 1.167
H 0.429 -1.358 -5.487
H -0.478 4.908 4.382
C 0.108 -1.207 -1.184
C -0.278 3.870 4.161
H 0.294 -0.425 1.369
H 0.453 0.151 3.409
H -0.359 -2.609 -6.453
C 0.196 -2.802 -3.048
C 0.325 -4.475 -4.791
H -0.470 2.395 0.457
N 0.213 3.860 7.632

Structure: C=C(C)/C=C/C=C/C=C/c1ccc(C#N)cc1

32
C16H15N
H 1.129 -5.632 -0.672
H 0.070 2.416 -3.337
C -0.301 3.145 -0.032
C 0.195 2.931 -2.395
H -1.099 1.617 -1.317
C 1.675 4.537 -3.509
C -0.604 0.231 1.000
H -1.344 3.489 1.835
H 0.594 4.838 0.938
H -1.671 1.276 2.545
C 0.487 4.301 0.005
H 0.051 0.335 0.143
H -1.510 -1.117 2.339
C -0.377 -5.855 1.423
C 0.827 -4.632 -0.370
H 1.726 -4.046 -0.171
C -0.319 -2.212 0.900
H -1.222 -3.533 2.256
C -0.971 2.698 1.196
C 1.002 4.069 -2.332
H 0.324 -2.097 0.034
C -0.860 -1.007 1.476
H -1.015 -5.885 2.296
C -1.131 1.426 1.617
C -0.450 2.478 -1.255
C 1.143 4.758 -1.126
N 2.219 4.915 -4.459
C -0.577 -3.444 1.387
C -0.057 -4.688 0.840
H 0.311 -4.161 -1.207
H -0.007 -6.795 1.040
H 1.761 5.643 -1.085

Structure: C=C(C)/C=C/C=C/C=C\c1ccc(C#N)cc1

32
C16H15N
C 2.754 -3.115 -1.191
H -0.018 0.214 0.099
C 5.119 -3.167 -0.438
H 2.384 -2.399 -1.926
C 2.491 0.606 1.154
C 3.924 -2.554 -0.437
C 1.381 1.368 1.295
H -5.399 3.157 0.612
H 1.724 -0.976 -0.132
C 0.089 1.100 0.712
N -7.363 1.156 -1.461
C -3.331 2.601 0.768
H 4.621 -0.950 0.842
H -1.897 -0.016 -0.841
H 1.930 -3.347 -0.516
C -4.942 1.429 -0.576
H 5.956 -2.757 0.110
H -3.090 3.405 1.449
H 1.452 2.263 1.903
H -0.842 2.778 1.541
C 2.600 -0.615 0.392
H -4.193 -0.263 -1.666
H 3.036 -4.026 -1.713
C -4.629 2.467 0.302
H 3.394 0.933 1.658
C 3.748 -1.318 0.312
C -6.281 1.279 -1.065
C -2.321 1.713 0.378
C -0.975 1.903 0.913
C -3.945 0.536 -0.982
C -2.654 0.680 -0.510
H 5.279 -4.085 -0.985

Structure: C=C(C)/C=C/C=C\C=C\c1ccc(C#N)cc1

45
C16H22F2N4O
H -3.233 5.390 1.868
C -1.854 3.238 -0.075
H -4.579 0.506 1.210
F 4.548 -1.381 -0.173
H 1.894 0.013 -0.735
H -3.012 -0.219 1.632
C 1.010 -0.308 1.957
C -0.180 -1.083 -2.290
H 3.110 -0.266 1.523
H 0.211 2.883 -2.717
H -1.752 -0.185 -0.429
N -0.161 0.329 -2.543
H 0.345 -1.562 -3.131
C 1.291 -3.043 0.441
H -0.768 4.653 -1.304
H 4.079 -2.942 0.966
C -0.445 2.624 -1.896
H 0.653 0.666 -3.026
O -2.656 5.232 1.115
C -3.639 0.664 1.742
C 1.805 -1.063 -0.880
C -0.992 3.613 -1.116
C 0.414 -2.897 -0.798
H 0.862 -3.434 -1.650
C -2.605 3.898 0.932
C 2.319 -1.012 1.625
H 0.198 -1.016 2.121
H 2.391 -1.341 -1.771
C -1.570 0.858 -0.638
F 3.714 -3.234 -0.965
H -1.211 -1.444 -2.292
H 1.126 0.282 2.865
N -3.256 3.060 1.701
H 2.606 -1.661 2.459
N -2.930 1.808 1.239
H 1.796 -4.007 0.473
H -3.846 0.825 2.795
H 0.689 -2.948 1.342
H -0.601 -3.269 -0.656
C -0.730 1.247 -1.669
C 3.683 -2.395 0.110
H 0.697 0.361 1.157
N 0.412 -1.459 -1.020
C 2.288 -1.860 0.346
C -2.121 1.877 0.153

Structure: CC[C@@]1(C(F)F)CCN(CNc2ccc3c(O)nn(C)c3c2)C1